**Conformers of Brc1ccc(CCCc2ccccn2)cc1, calculated (isolated molecules, atoms numbered as in the SMILES, hydrogens last, from a machine-learned potential, ±0.004 eV)**

conformer,shape,ΔE (eV)
1,C4-C5-C6-C7 -59°; C5-C6-C7-C8 -55°; C6-C7-C8-C9 82°; C7-C8-C9-C10 -122°,0.000
2,C4-C5-C6-C7 -109°; C5-C6-C7-C8 58°; C6-C7-C8-C9 59°; C7-C8-C9-C10 -132°,0.011
3,C4-C5-C6-C7 -85°; C5-C6-C7-C8 -68°; C6-C7-C8-C9 -67°; C7-C8-C9-C10 -82°,0.017
4,C4-C5-C6-C7 76°; C5-C6-C7-C8 -175°; C6-C7-C8-C9 62°; C7-C8-C9-C10 -129°,0.044
5,C4-C5-C6-C7 -74°; C5-C6-C7-C8 -64°; C6-C7-C8-C9 -178°; C7-C8-C9-C10 -110°,0.044